Reaction enthalpies from bond strengths (computed, gas phase, 298.15 K, bond dissociation enthalpies in kcal/mol, ±0.5 kcal/mol)

NCCC([SiH3])CO + N → NCCC(N)[SiH3] + CO: ΔH 14.4 kcal/mol
  broken: C-C in NCCC([SiH3])CO 82.2, N-H in N 107.2
  formed: C-N in NCCC(N)[SiH3] 79.0, C-H in CO 96.0

O=CC(CO)CC(F)F + O → O=C(O)C(CO)CC(F)F + [H][H]: ΔH -5.9 kcal/mol
  broken: C-H in O=CC(CO)CC(F)F 90.3, O-H in O 118.6
  formed: C-O in O=C(O)C(CO)CC(F)F 110.7, H-H in [H][H] 104.1

OCC(CO)C1CC1 + Br → OCC(C(O)Br)C1CC1 + [H][H]: ΔH 8.3 kcal/mol
  broken: C-H in OCC(CO)C1CC1 95.6, Br-H in Br 87.2
  formed: C-Br in OCC(C(O)Br)C1CC1 70.4, H-H in [H][H] 104.1

OCC(CO)CCCl + N → NCC(CO)CO + CCl: ΔH 9.1 kcal/mol
  broken: C-C in OCC(CO)CCCl 88.2, N-H in N 107.2
  formed: C-N in NCC(CO)CO 87.2, C-H in CCl 99.1

OCC(F)CO + BrBr → OCBr + OCC(F)Br: ΔH -4.4 kcal/mol
  broken: C-C in OCC(F)CO 89.6, Br-Br in BrBr 46.0
  formed: C-Br in OCBr 68.7, C-Br in OCC(F)Br 71.3